**Computed binding of pairs of molecules (gas phase, best geometry found, against the relaxed molecules far apart, ±0.1 kcal/mol)**

pair	interaction energy (kcal/mol)	closest contact
C#CC[C@@H](C)Br with dimethyl sulfide (CSC)	-4.1	H···H 2.31 Å
C#C/C=C/C=C with chloroform (ClC(Cl)Cl)	-4.6	C···H 2.51 Å
CC(CO)CO with acetaldehyde (CC=O)	-5.7	H···O 1.96 Å
N#CCN=C=S with acetone (CC(C)=O)	-8.2	H···O 2.33 Å